# Enthalpies of isomers of C10H13F3O3, calculated (isolated molecules, 298.15 K, ±0.7 kcal/mol)

isomer: relative enthalpy (kcal/mol)
C=C[C@H](OC/C=C\CC(C)=O)OC(F)(F)F: 0.0
C=C[C@H](CC(C)=O)OC/C=C\OC(F)(F)F: 4.1